Conformers of O=C(O)CC(=O)Oc1ccc(Cl)cc1, calculated (gas phase, atoms numbered as in the SMILES, hydrogens last, ±0.1 kcal/mol)

| conformer | shape | relative energy (kcal/mol) |
| --- | --- | --- |
| 1 | O1-C2-O3-H15 0°; O1-C2-C4-C5 5°; C2-C4-C5-O6 -100°; C4-C5-O7-C8 -173°; C5-O7-C8-C9 61° | 0.00 |
| 2 | O1-C2-O3-H15 -176°; O1-C2-C4-C5 161°; C2-C4-C5-O6 24°; C4-C5-O7-C8 -177°; C5-O7-C8-C9 118°; hydrogen bond O3-H···O6 1.78 Å | 0.56 |
| 3 | O1-C2-O3-H15 180°; O1-C2-C4-C5 -179°; C2-C4-C5-O6 -1°; C4-C5-O7-C8 180°; C5-O7-C8-C9 -91°; hydrogen bond O3-H···O6 1.76 Å | 0.65 |
| 4 | O1-C2-O3-H15 1°; O1-C2-C4-C5 -134°; C2-C4-C5-O6 -125°; C4-C5-O7-C8 -178°; C5-O7-C8-C9 -119° | 0.74 |
| 5 | O1-C2-O3-H15 -3°; O1-C2-C4-C5 106°; C2-C4-C5-O6 -12°; C4-C5-O7-C8 178°; C5-O7-C8-C9 57° | 0.90 |